**Calculated reaction enthalpies from bond strengths (isolated molecules, 298.15 K, bond dissociation enthalpies in kJ/mol, from a machine-learned potential, ±2 kJ/mol)**

CS(=O)(=O)COC(=O)C(N)CN + ClCl -> CS(=O)(=O)COC(=O)C(N)CCl + NCl; broken C-N in CS(=O)(=O)COC(=O)C(N)CN 366, Cl-Cl in ClCl 242; formed C-Cl in CS(=O)(=O)COC(=O)C(N)CCl 351, N-Cl in NCl 256; ΔH 608 - 607 = 1 kJ/mol

CS(=O)(=O)COC(=O)C(N)CO + C -> CC(N)C(=O)OCS(C)(=O)=O + CO; broken C-C in CS(=O)(=O)COC(=O)C(N)CO 293, C-H in C 438; formed C-C in CC(N)C(=O)OCS(C)(=O)=O 294, C-H in CO 402; ΔH 731 - 696 = 35 kJ/mol